# Calculated geometry (isolated molecules, Å, at the energy minimum)

32
C12H15NO4
C -0.9679 2.4512 0.7150
O -0.0152 0.5742 -3.6367
H -0.9680 2.6569 -2.4997
H -0.3236 3.3110 0.5269
H -1.8165 0.2811 -2.6850
H 0.3773 2.0486 -1.5247
C -1.5792 1.9730 -0.5863
H 1.0542 -2.3079 -0.4572
H -1.8931 0.2522 1.9838
O -0.2703 -0.4178 -1.5368
C -0.1059 -0.8595 2.3606
H -0.1837 -0.2617 -4.0864
C -0.8143 0.2371 1.8952
N 1.9896 -2.0559 2.6166
H 1.5429 -2.5875 3.3455
C 1.9427 0.1675 1.6436
C 1.2238 1.2650 1.1863
O -2.7417 1.6421 -0.6622
O -0.7583 -2.0191 -3.0303
H 1.7562 2.0915 0.7324
C 0.1016 -2.6369 -0.8663
C -0.1619 1.3165 1.2990
H 0.1777 -3.6392 -1.2721
C -0.3551 -1.6964 -1.9365
H -0.6312 -1.6883 2.8186
H 3.0199 0.1450 1.5383
H 2.9577 -1.8878 2.8351
C -0.7794 0.5477 -2.4834
C 1.2842 -0.9119 2.2311
C -0.6646 1.8829 -1.7936
H -0.6205 -2.6175 -0.0513
H -1.7773 2.7440 1.3807

Structure: CC(=O)O[C@H](O)CC(=O)Cc1ccc(N)cc1